A relaxed molecule: computed positions (bohr); atoms in the order of the SMILES, hydrogens last

**CC(=O)[C@@H](Br)CCC1CC1**

Double bond: C2=O3

23
CC(=O)[C@@H](Br)CCC1CC1
C -3.613 0.817 -3.925
C -2.209 -1.271 -2.602
O -0.845 -2.737 -3.704
C -2.535 -1.435 0.253
Br -5.853 -3.013 0.766
C -0.520 -2.962 1.590
C 2.109 -1.769 1.399
C 2.211 0.923 2.319
C 1.871 3.055 0.466
C 4.422 2.549 1.614
H -5.584 0.850 -3.335
H -3.476 0.570 -5.956
H -2.772 2.622 -3.389
H -2.747 0.447 1.049
H -1.060 -3.134 3.571
H -0.483 -4.856 0.784
H 3.410 -2.930 2.504
H 2.762 -1.843 -0.557
H 1.439 1.238 4.187
H 1.631 2.558 -1.502
H 0.866 4.728 1.065
H 5.127 3.873 2.994
H 5.844 1.715 0.409